Reaction energies, calculated (gas phase, 298.15 K, machine-learned potential, ±3 kJ/mol):

| reaction | type | heat of reaction (kJ/mol) |
| --- | --- | --- |
| methanol, CO + O=C(O)C1OC1B(O)O → COC(=O)C1OC1B(O)O + water, O | reverse of the hydrolysis of the C(=O)-O bond | -29.1 |
| COC(=O)C(O)C(O)B(O)O → COC(=O)C1OC1B(O)O + water, O | reverse of the opening of the epoxide with water | 92.3 |
| CC1OC1B(O)O + methyl formate, COC=O → COC(=O)C1OC1B(O)O + methane, C | reverse of the exchange of groups with methane | -25.7 |
| O=C(OCCl)C1OC1B(O)O + hydrogen chloride, Cl → COC(=O)C1OC1B(O)O + chlorine, ClCl | reverse of the chlorination of a saturated carbon | 107.5 |
| COC(=O)C(O)C(C)O → COC(=O)C1OC1C + water, O | reverse of the opening of the epoxide with water | 105.0 |
| CC1OC1C(=O)OCCl + hydrogen chloride, Cl → COC(=O)C1OC1C + chlorine, ClCl | reverse of the chlorination of a saturated carbon | 117.1 |
| CC1OC1C + methyl formate, COC=O → COC(=O)C1OC1C + methane, C | reverse of the exchange of groups with methane | -22.5 |
| COC(=O)C1(Cl)OC1C + hydrogen chloride, Cl → COC(=O)C1OC1C + chlorine, ClCl | reverse of the chlorination of a saturated carbon | 114.0 |
| COC(=O)C1OC1c1ccc(C#N)cc1[N+](=O)[O-] + water, O → COC(=O)C1OC1c1ccc(C#N)cc1 + nitric acid, O[N+](=O)[O-] | reverse of the nitration of the aromatic ring with nitric acid | 106.3 |
| methanol, CO + N#Cc1ccc(C2OC2C(=O)O)cc1 → COC(=O)C1OC1c1ccc(C#N)cc1 + water, O | reverse of the hydrolysis of the C(=O)-O bond | -23.3 |
| hydrogen cyanide, C#N + COC(=O)C1OC1c1ccc(C)cc1 → COC(=O)C1OC1c1ccc(C#N)cc1 + methane, C | reverse of the exchange of groups with methane | -35.5 |
| COC(=O)C(O)C(O)c1ccc(C#N)cc1 → COC(=O)C1OC1c1ccc(C#N)cc1 + water, O | reverse of the opening of the epoxide with water | 98.8 |
| COC1OC1c1ccc([N+](=O)[O-])c(Cl)c1 + hydrogen chloride, Cl → COC1OC1c1ccc([N+](=O)[O-])cc1 + chlorine, ClCl | reverse of the chlorination of the aromatic ring | 92.2 |
| COC1(Cl)OC1c1ccc([N+](=O)[O-])cc1 + hydrogen chloride, Cl → COC1OC1c1ccc([N+](=O)[O-])cc1 + chlorine, ClCl | reverse of the chlorination of a saturated carbon | 126.7 |
| COC1OC1c1ccc([N+](=O)[O-])cc1Cl + hydrogen chloride, Cl → COC1OC1c1ccc([N+](=O)[O-])cc1 + chlorine, ClCl | reverse of the chlorination of the aromatic ring | 115.7 |
| COC1OC1c1ccc(N)cc1 + 2 water, O → COC1OC1c1ccc([N+](=O)[O-])cc1 + 3 hydrogen, [H][H] | reverse of the reduction of the nitro group with hydrogen | 457.9 |
| COCC1OC1C(N)=O → COCC1OC1C#N + water, O | reverse of the addition of water to the C≡N bond | 98.4 |
| COCC(O)C(O)C#N → COCC1OC1C#N + water, O | reverse of the opening of the epoxide with water | 108.9 |
| CC1OC1C#N + dimethyl ether, COC → COCC1OC1C#N + methane, C | reverse of the exchange of groups with methane | -13.5 |
| COCC1OC1(Cl)C#N + hydrogen chloride, Cl → COCC1OC1C#N + chlorine, ClCl | reverse of the chlorination of a saturated carbon | 107.2 |
| COCC(O)C(O)OC → COCC1OC1OC + water, O | reverse of the opening of the epoxide with water | 117.8 |
| COC(Cl)C1OC1OC + hydrogen chloride, Cl → COCC1OC1OC + chlorine, ClCl | reverse of the chlorination of a saturated carbon | 139.5 |
| COCC1OC1OCCl + hydrogen chloride, Cl → COCC1OC1OC + chlorine, ClCl | reverse of the chlorination of a saturated carbon | 127.8 |
| dimethyl ether, COC + COC1OC1C → COCC1OC1OC + methane, C | reverse of the exchange of groups with methane | -14.8 |
| CC1OC1Oc1ccccc1 + dimethyl ether, COC → COCC1OC1Oc1ccccc1 + methane, C | reverse of the exchange of groups with methane | -14.6 |
| COCC1(Cl)OC1Oc1ccccc1 + hydrogen chloride, Cl → COCC1OC1Oc1ccccc1 + chlorine, ClCl | reverse of the chlorination of a saturated carbon | 126.8 |
| COCC1OC1Oc1ccccc1[N+](=O)[O-] + water, O → COCC1OC1Oc1ccccc1 + nitric acid, O[N+](=O)[O-] | reverse of the nitration of the aromatic ring with nitric acid | 104.1 |
| COCC1OC1Oc1ccc(Cl)cc1 + hydrogen chloride, Cl → COCC1OC1Oc1ccccc1 + chlorine, ClCl | reverse of the chlorination of the aromatic ring | 120.7 |
| COCC(O)C(O)S(C)=O → COCC1OC1S(C)=O + water, O | reverse of the opening of the epoxide with water | 121.0 |
| CC1OC1S(C)=O + dimethyl ether, COC → COCC1OC1S(C)=O + methane, C | reverse of the exchange of groups with methane | -15.4 |
| CS(=O)C1OC1COCCl + hydrogen chloride, Cl → COCC1OC1S(C)=O + chlorine, ClCl | reverse of the chlorination of a saturated carbon | 131.4 |
| COCC1(Cl)OC1S(C)=O + hydrogen chloride, Cl → COCC1OC1S(C)=O + chlorine, ClCl | reverse of the chlorination of a saturated carbon | 120.9 |